## Proton affinities, computed (gas phase, 298.15 K, machine-learned potential, ±0.03 eV)

### COC(=O)C(S)SC1CCCC(C(=O)Nc2ccccn2)SC1

ion formed: atom | proton affinity (eV)
COC(=O)C(S)SC1CCCC(C(=O)Nc2cccc[nH+]2)SC1: N | 9.972
COC(=O)C(S)SC1CCCC(C(=O)Nc2ccccn2)[SH+]C1: S | 9.125
COC(=O)C(S)[SH+]C1CCCC(C(=O)Nc2ccccn2)SC1: S | 8.899
COC(=[OH+])C(S)SC1CCCC(C(=O)Nc2ccccn2)SC1: O | 8.893
COC(=O)C([SH2+])SC1CCCC(C(=O)Nc2ccccn2)SC1: S | 8.241
C[OH+]C(=O)C(S)SC1CCCC(C(=O)Nc2ccccn2)SC1: O | 7.879

### COC(=O)C(c1cc[nH]n1)C1CO1

COC(=O)C(c1cc[nH][nH+]1)C1CO1: N | 9.750
COC(=[OH+])C(c1cc[nH]n1)C1CO1: O | 9.446

### COC(=O)C(c1ccc(C#N)nn1)C(C)C

COC(=O)C(c1ccc(C#N)n[nH+]1)C(C)C: N | 9.539
COC(=O)C(c1ccc(C#N)[nH+]n1)C(C)C: N | 9.191
COC(=O)C(c1ccc(C#[NH+])nn1)C(C)C: N | 8.233

### COC(=O)C1(C#N)CNC(F)(Br)C1

COC(=O)C1(C#N)C[NH2+]C(F)(Br)C1: N | 8.911
COC(=O)C1(C#[NH+])CNC(F)(Br)C1: N | 8.226
C[OH+]C(=O)C1(C#N)CNC(F)(Br)C1: O | 7.292

### COC(=O)C1(C(C)(C)C)NCC(OC(F)(F)F)C1S

COC(=O)C1(C(C)(C)C)[NH2+]CC(OC(F)(F)F)C1S: N | 9.783

### COC(=O)C1(C(C)=O)CCCOCC1

COC(=O)C1(C(C)=O)CCC[OH+]CC1: O | 9.289
COC(=[OH+])C1(C(C)=O)CCCOCC1: O | 9.208